Bond dissociation enthalpy by substituent (computed, gas phase, 298.15 K, machine-learned potential, ±0.018 eV):

substituent,molecule,product,bond dissociation enthalpy (eV)
H,CCCS(C)=O,[CH2]CCS(C)=O + [H],4.403
acetyl,CC(=O)CCCS(C)=O,CC(=O)[CH]CCS(C)=O + [H],3.995
methyl,CCCCS(C)=O,C[CH]CCS(C)=O + [H],4.284
cyclopropyl,CS(=O)CCCC1CC1,CS(=O)CC[CH]C1CC1 + [H],4.220
4-methoxyphenyl,COc1ccc(CCCS(C)=O)cc1,COc1ccc([CH]CCS(C)=O)cc1 + [H],3.833
4-chlorophenyl,CS(=O)CCCc1ccc(Cl)cc1,CS(=O)CC[CH]c1ccc(Cl)cc1 + [H],3.833
methoxy,COCCCS(C)=O,CO[CH]CCS(C)=O + [H],4.127
hydroxy,CS(=O)CCCO,CS(=O)CC[CH]O + [H],4.072
dimethylphosphino,CP(C)CCCS(C)=O,CP(C)[CH]CCS(C)=O + [H],4.083
4-aminophenyl,CS(=O)CCCc1ccc(N)cc1,CS(=O)CC[CH]c1ccc(N)cc1 + [H],3.793
cyano,CS(=O)CCCC#N,CS(=O)CC[CH]C#N + [H],4.051
phenyl,CS(=O)CCCc1ccccc1,CS(=O)CC[CH]c1ccccc1 + [H],3.835